Tautomeric equilibria, computed (isolated molecules, 298.15 K, ±2 kJ/mol)

| tautomer A | tautomer B | ΔH (A to B) (kJ/mol) | ΔG (A to B) (kJ/mol) | B at equilibrium (%) |
| --- | --- | --- | --- | --- |
| COC1=NC=CCC1=S | COc1ncccc1S | -117.3 | -117.1 | >99 |
| CS(=O)(=O)c1ccc[nH]c1=S | CS(=O)(=O)c1cccnc1S | -9.5 | -9.2 | 98 |
| CS(=O)(=O)c1ncccc1C(=N)O | CS(=O)(=O)c1ncccc1C(N)=O | -56.1 | -57.0 | >99 |
| C=C(O)c1ncccc1SC | CSc1cccnc1C(C)=O | -32.7 | -37.5 | >99 |
| CSC1=CC=CNC1=Cc1ccccc1 | CSc1cccnc1Cc1ccccc1 | -74.7 | -72.9 | >99 |
| CSc1ncccc1N=C(C)O | CSc1ncccc1NC(C)=O | -40.1 | -42.2 | >99 |
| C=C(O)Nc1cccnc1SC | CSc1ncccc1NC(C)=O | -101.8 | -104.2 | >99 |